Isomers (calculated, gas phase, 298.15 K, ±1.1 kJ/mol)

C5H6ClNO:

| isomer | relative enthalpy (kJ/mol) |
| --- | --- |
| CCc1cc(Cl)on1 | 116 |
| CCc1cc(Cl)no1 | 111 |
| Cc1cc(CCl)no1 | 93 |
| NCc1cocc1Cl | 65 |
| COc1ccc(Cl)[nH]1 | 58 |
| NCc1ccc(Cl)o1 | 56 |
| C=C/C=C(\N)C(=O)Cl | 34 |
| CCc1coc(Cl)n1 | 21 |
| OCc1ccc(Cl)[nH]1 | 16 |
| CCc1nc(Cl)co1 | 12 |
| C=C/C=C(\Cl)C(N)=O | 7 |
| Oc1ccc(CCl)[nH]1 | 0 |

C6H10N2O2:

| isomer | relative enthalpy (kJ/mol) |
| --- | --- |
| CC(=O)N/C=C/CC(N)=O | 17 |
| CC(=O)N/C=C\CC(N)=O | 0 |

C4H8S:

| isomer | relative enthalpy (kJ/mol) |
| --- | --- |
| CSC1CC1 (methylthiocyclopropane) | 48 |
| SC1CCC1 (mercaptocyclobutane) | 30 |
| CC[C@@H]1CS1 | 0 |

C10H13N5O2S:

| isomer | relative enthalpy (kJ/mol) |
| --- | --- |
| CCOCOc1n[nH]c(/C=C/c2ncsn2)c1N | 1 |
| CCOCOc1n[nH]c(/C=C\c2ncsn2)c1N | 0 |